Reaction thermochemistry (calculated, isolated molecules, 298.15 K, ±3 kJ/mol):

| reaction | heat of reaction (kJ/mol) | Gibbs energy of reaction (kJ/mol) | log10 K |
| --- | --- | --- | --- |
| CC(=O)Oc1ccnc(C(=O)O)c1 → CC(=O)Oc1ccncc1 + O=C=O (carbon dioxide) | -11.8 | -58.7 | 10.3 |
| CC(=O)Oc1ccnc(C(C)C)c1 + ClCl (chlorine) → CC(=O)Oc1ccnc(C(C)(C)Cl)c1 + Cl (hydrogen chloride) | -131.8 | -126.2 | 22.1 |